## Proton affinities of C=C(C)C1CCC=C1C(C)=O, calculated (isolated molecules, 298.15 K, ±2 kJ/mol)

ion formed: atom | proton affinity (kJ/mol)
- C=C(C)C1CCC=C1C(C)=[OH+]: O | 896